Proton affinities (computed, gas phase, 298.15 K, ±2 kJ/mol)

N#CCC=O

ion formed: atom, proton affinity (kJ/mol)
[NH+]#CCC=O: N, 770.6
N#CCC=[OH+]: O, 724.4

Nc1cc(N)nc(Br)c1

Nc1cc(N)[nH+]c(Br)c1: N, 964.0
Nc1cc([NH3+])nc(Br)c1: N, 876.0
Nc1cc([NH3+])cc(Br)n1: N, 845.7

C#Cc1cccc(OCc2ccccc2)c1

C#Cc1cccc([OH+]Cc2ccccc2)c1: O, 813.6